Conformers (calculated, isolated molecules, atoms numbered as in the SMILES, hydrogens last, machine-learned potential, ±0.4 kJ/mol):

**C=C[C@@H](S)S/C=C/CC(=O)O**

conformer: shape | energy above the lowest (kJ/mol)
1: C1-C2-C3-S4 124°; C2-C3-S4-H16 61°; C2-C3-S5-C6 60°; C3-S5-C6-C7 138°; C6-C7-C8-C9 131° | 0.00
2: C1-C2-C3-S4 120°; C2-C3-S4-H16 60°; C2-C3-S5-C6 55°; C3-S5-C6-C7 -141°; C6-C7-C8-C9 -131° | 1.56
3: C1-C2-C3-S4 -12°; C2-C3-S4-H16 171°; C2-C3-S5-C6 -64°; C3-S5-C6-C7 -152°; C6-C7-C8-C9 122° | 1.86
4: C1-C2-C3-S4 121°; C2-C3-S4-H16 -68°; C2-C3-S5-C6 173°; C3-S5-C6-C7 -142°; C6-C7-C8-C9 -119° | 4.09
5: C1-C2-C3-S4 119°; C2-C3-S4-H16 -49°; C2-C3-S5-C6 -67°; C3-S5-C6-C7 -142°; C6-C7-C8-C9 124° | 6.04

**C=C[C@@H](S)S/C=C\CC(=O)O**

1: C1-C2-C3-S4 120°; C2-C3-S4-H16 171°; C2-C3-S5-C6 176°; C3-S5-C6-C7 110°; C6-C7-C8-C9 -119° | 0.00
2: C1-C2-C3-S4 114°; C2-C3-S4-H16 171°; C2-C3-S5-C6 -62°; C3-S5-C6-C7 146°; C6-C7-C8-C9 -148° | 0.35
3: C1-C2-C3-S4 -8°; C2-C3-S4-H16 -55°; C2-C3-S5-C6 -61°; C3-S5-C6-C7 -156°; C6-C7-C8-C9 157° | 0.40
4: C1-C2-C3-S4 -131°; C2-C3-S4-H16 -173°; C2-C3-S5-C6 -66°; C3-S5-C6-C7 154°; C6-C7-C8-C9 -147° | 1.96
5: C1-C2-C3-S4 113°; C2-C3-S4-H16 170°; C2-C3-S5-C6 -61°; C3-S5-C6-C7 145°; C6-C7-C8-C9 119° | 3.93

**CO[C@@H]1C(=O)N[C@H]1CN**

1: C1-O2-C3-C4 -76°; N6-C7-C8-N9 -65°; C7-C8-N9-H18 169° | 0.00
2: C1-O2-C3-C4 -80°; N6-C7-C8-N9 53°; C7-C8-N9-H18 177° | 0.40
3: C1-O2-C3-C4 39°; N6-C7-C8-N9 -64°; C7-C8-N9-H18 -72° | 3.03
4: C1-O2-C3-C4 -78°; N6-C7-C8-N9 51°; C7-C8-N9-H18 -50° | 3.31
5: C1-O2-C3-C4 -78°; N6-C7-C8-N9 -66°; C7-C8-N9-H18 -58° | 3.75

**C1C[C@@H]2CSC[C@@H]2CN1**

1: C4 on C3 equatorial; C6 on C7 axial | 0.00
2: C4 on C3 equatorial; C6 on C7 axial | 3.25
3: C4 on C3 axial; C6 on C7 equatorial | 5.76
4: differs in other angles | 26.07
5: differs in other angles | 27.34

**CCO[C@@H](C)COC(=O)[C@@]1(C#Cc2ccccc2)CCCCO1**

1: C1-C2-O3-C4 -162°; C2-O3-C4-C5 177°; O3-C4-C6-O7 -61°; C4-C6-O7-C8 173°; C6-O7-C8-O9 3°; C8 on C10 axial; C11 on C10 equatorial | 0.00
2: C1-C2-O3-C4 177°; C2-O3-C4-C5 153°; O3-C4-C6-O7 173°; C4-C6-O7-C8 -84°; C6-O7-C8-O9 -1°; C8 on C10 equatorial; C11 on C10 axial | 0.52
3: C1-C2-O3-C4 85°; C2-O3-C4-C5 86°; O3-C4-C6-O7 178°; C4-C6-O7-C8 172°; C6-O7-C8-O9 0°; C8 on C10 equatorial; C11 on C10 axial | 2.44
4: C1-C2-O3-C4 84°; C2-O3-C4-C5 87°; O3-C4-C6-O7 179°; C4-C6-O7-C8 176°; C6-O7-C8-O9 3°; C8 on C10 axial; C11 on C10 equatorial | 4.76
5: C1-C2-O3-C4 -176°; C2-O3-C4-C5 161°; O3-C4-C6-O7 -60°; C4-C6-O7-C8 99°; C6-O7-C8-O9 10° | 11.54

**CN[C@@]1(/C(Cl)=N/OC)Oc2cnnnc2S1**

1: C1-N2-C3-C4 -167°; N2-C3-C4-Cl5 179°; C4-N6-O7-C8 178° | 0.00
2: C1-N2-C3-C4 169°; N2-C3-C4-Cl5 160°; C4-N6-O7-C8 180° | 2.53
3: C1-N2-C3-C4 -58°; N2-C3-C4-Cl5 -52°; C4-N6-O7-C8 -179° | 4.07
4: C1-N2-C3-C4 173°; N2-C3-C4-Cl5 -54°; C4-N6-O7-C8 -179° | 5.63
5: C1-N2-C3-C4 -172°; N2-C3-C4-Cl5 -51°; C4-N6-O7-C8 -179° | 6.06